**Conformers, computed (gas phase, atoms numbered as in the SMILES, hydrogens last, from a machine-learned potential, ±0.004 eV)**

C[C@H]([C@@H](C)c1nnno1)n1nnnc1C=O

conformer	shape	energy above the lowest (eV)
1	C1-C2-C3-C4 60°; C2-C3-C5-N6 -18°; C1-C2-N10-N11 75°; N13-C14-C15-O16 -169°	0.000
2	C1-C2-C3-C4 52°; C2-C3-C5-N6 84°; C1-C2-N10-N11 44°; N13-C14-C15-O16 175°	0.045
3	C1-C2-C3-C4 172°; C2-C3-C5-N6 81°; C1-C2-N10-N11 49°; N13-C14-C15-O16 179°	0.056
4	C1-C2-C3-C4 -60°; C2-C3-C5-N6 -126°; C1-C2-N10-N11 27°; N13-C14-C15-O16 175°	0.056

N#CCC[SiH2]c1ccc(C#N)cc1

conformer	shape	energy above the lowest (eV)
1	C2-C3-C4-Si5 56°; C3-C4-Si5-C6 43°; C4-Si5-C6-C7 86°	0.000
2	C2-C3-C4-Si5 -180°; C3-C4-Si5-C6 58°; C4-Si5-C6-C7 70°	0.034
3	C2-C3-C4-Si5 -56°; C3-C4-Si5-C6 95°; C4-Si5-C6-C7 89°	0.043
4	C2-C3-C4-Si5 -180°; C3-C4-Si5-C6 -180°; C4-Si5-C6-C7 89°	0.052
5	C2-C3-C4-Si5 179°; C3-C4-Si5-C6 179°; C4-Si5-C6-C7 -115°	0.055

CN(C)C/C=C\CC=O

conformer	shape	energy above the lowest (eV)
1	C1-N2-C4-C5 -64°; N2-C4-C5-C6 -67°; C5-C6-C7-C8 98°; C6-C7-C8-O9 114°	0.000
2	C1-N2-C4-C5 168°; N2-C4-C5-C6 122°; C5-C6-C7-C8 101°; C6-C7-C8-O9 121°	0.019
3	C1-N2-C4-C5 170°; N2-C4-C5-C6 121°; C5-C6-C7-C8 -124°; C6-C7-C8-O9 2°	0.020
4	C1-N2-C4-C5 -69°; N2-C4-C5-C6 125°; C5-C6-C7-C8 -94°; C6-C7-C8-O9 121°	0.025
5	C1-N2-C4-C5 68°; N2-C4-C5-C6 -125°; C5-C6-C7-C8 109°; C6-C7-C8-O9 115°	0.025

C=CCOC(=O)NCCc1ccccc1

conformer	shape	energy above the lowest (eV)
1	C1-C2-C3-O4 -1°; C2-C3-O4-C5 -179°; C3-O4-C5-O6 1°; O4-C5-N7-C8 -168°; C5-N7-C8-C9 74°	0.000
2	C1-C2-C3-O4 -2°; C2-C3-O4-C5 91°; C3-O4-C5-O6 7°; O4-C5-N7-C8 -166°; C5-N7-C8-C9 78°	0.001
3	C1-C2-C3-O4 0°; C2-C3-O4-C5 179°; C3-O4-C5-O6 0°; O4-C5-N7-C8 -177°; C5-N7-C8-C9 -130°	0.031
4	C1-C2-C3-O4 126°; C2-C3-O4-C5 175°; C3-O4-C5-O6 0°; O4-C5-N7-C8 174°; C5-N7-C8-C9 -77°	0.035
5	C1-C2-C3-O4 -1°; C2-C3-O4-C5 179°; C3-O4-C5-O6 0°; O4-C5-N7-C8 -171°; C5-N7-C8-C9 -157°	0.036

NC(=O)[C@H]1CC[C@@H](Nc2ccccc2C(=O)NC2CC2)CC1

conformer	shape	energy above the lowest (eV)
1	H23-N1-C2-O3 -2°; N1-C2-C4-C5 -70°; C6-C7-N8-C9 175°; C7-N8-C9-C10 32°; C13-C14-C15-O16 -135°; C2 on C4 equatorial; N8 on C7 axial; hydrogen bond N1-H···O16 2.10 Å; hydrogen bond N8-H···O16 2.02 Å	0.000
2	H23-N1-C2-O3 -1°; N1-C2-C4-C5 114°; C6-C7-N8-C9 -166°; C7-N8-C9-C10 7°; C13-C14-C15-O16 158°; C2 on C4 equatorial; N8 on C7 axial; hydrogen bond N8-H···O16 1.85 Å	0.044
3	H23-N1-C2-O3 171°; N1-C2-C4-C5 82°; C6-C7-N8-C9 -68°; C7-N8-C9-C10 -13°; C13-C14-C15-O16 157°; C2 on C4 equatorial; N8 on C7 axial; hydrogen bond N8-H···O16 1.85 Å	0.059
4	H23-N1-C2-O3 9°; N1-C2-C4-C5 72°; C6-C7-N8-C9 -78°; C7-N8-C9-C10 5°; C13-C14-C15-O16 -156°; hydrogen bond N8-H···O16 1.88 Å	0.245
5	H23-N1-C2-O3 -177°; N1-C2-C4-C5 127°; C6-C7-N8-C9 -178°; C7-N8-C9-C10 35°; C13-C14-C15-O16 1°; C2 on C4 equatorial; N8 on C7 axial	0.250

NC(=O)[C@H]1CC[C@H](Nc2ccccc2C(=O)NC2CC2)CC1

conformer	shape	energy above the lowest (eV)
1	H23-N1-C2-O3 -179°; N1-C2-C4-C5 119°; C6-C7-N8-C9 168°; C7-N8-C9-C10 -13°; C13-C14-C15-O16 156°; C2 on C4 equatorial; N8 on C7 equatorial; hydrogen bond N8-H···O16 1.88 Å	0.000
2	H23-N1-C2-O3 177°; N1-C2-C4-C5 121°; C6-C7-N8-C9 170°; C7-N8-C9-C10 -17°; C13-C14-C15-O16 139°; C2 on C4 equatorial; N8 on C7 equatorial; hydrogen bond N8-H···O16 1.96 Å	0.114
3	H23-N1-C2-O3 0°; N1-C2-C4-C5 113°; C6-C7-N8-C9 153°; C7-N8-C9-C10 10°; C13-C14-C15-O16 -140°; C2 on C4 equatorial; N8 on C7 equatorial; hydrogen bond N8-H···O16 1.95 Å	0.130
4	H23-N1-C2-O3 -4°; N1-C2-C4-C5 129°; C6-C7-N8-C9 86°; C7-N8-C9-C10 -11°; C13-C14-C15-O16 141°; C2 on C4 equatorial; N8 on C7 equatorial; hydrogen bond N8-H···O16 1.94 Å	0.130
5	H23-N1-C2-O3 178°; N1-C2-C4-C5 127°; C6-C7-N8-C9 170°; C7-N8-C9-C10 109°; C13-C14-C15-O16 -25°; C2 on C4 equatorial; N8 on C7 equatorial	0.148